Distorted molecules: computed positions (Å), relaxed positions (Å), forces (eV/Å, ±0.009) and work on the way back, half of force times distance (eV); atoms in the order of the SMILES, hydrogens last

**CC(=O)C[C@H](C=O)C(C)C**

atom x y z x0 y0 z0 Fx Fy Fz work
C1 2.192 -0.168 -2.596 2.192 -0.168 -2.596 -0.010 -0.018 -0.013 0.000
C2 1.949 0.047 -1.130 1.949 0.047 -1.130 -0.015 0.018 0.034 0.000
O3 2.851 0.086 -0.322 2.851 0.086 -0.322 0.013 -0.001 -0.016 0.000
C4 0.503 0.235 -0.707 0.503 0.235 -0.707 0.020 0.000 -0.004 0.000
C5 0.263 -0.243 0.713 0.263 -0.243 0.713 0.350 0.098 0.208 0.000
C6 0.425 -1.740 0.783 0.425 -1.740 0.783 0.010 0.034 0.031 0.000
O7 0.662 -2.447 -0.166 0.662 -2.447 -0.166 0.008 -0.018 -0.013 0.000
C8 -1.094 0.152 1.321 -1.094 0.152 1.321 0.993 0.026 -0.086 0.000
C9 -2.175 -0.340 0.420 -2.269 -0.321 0.471 -3.898 0.947 2.397 0.253
C10 -1.179 1.652 1.578 -1.179 1.652 1.578 -0.100 -0.024 -0.060 0.000
H11 3.254 -0.115 -2.814 3.254 -0.115 -2.814 0.013 0.000 -0.001 0.000
H12 1.810 -1.155 -2.864 1.810 -1.155 -2.864 0.001 0.015 0.003 0.000
H13 1.645 0.566 -3.187 1.645 0.566 -3.187 0.000 -0.005 0.002 0.000
H14 0.287 1.303 -0.797 0.287 1.303 -0.797 0.000 0.001 -0.003 0.000
H15 -0.144 -0.287 -1.411 -0.144 -0.287 -1.411 0.002 0.001 -0.007 0.000
H16 1.050 0.167 1.356 1.050 0.167 1.356 0.061 -0.031 -0.023 0.000
H17 0.298 -2.180 1.790 0.298 -2.180 1.790 -0.001 -0.001 -0.005 0.000
H18 -1.157 -0.351 2.292 -1.157 -0.351 2.292 -0.092 -0.047 -0.080 0.000
H19 -2.214 -1.389 0.260 -2.214 -1.389 0.260 0.388 -0.891 -0.335 0.000
H20 -3.211 -0.127 0.982 -3.211 -0.127 0.982 1.936 -0.415 -1.112 0.000
H21 -2.297 0.207 -0.483 -2.297 0.207 -0.483 0.312 0.350 -0.912 0.000
H22 -1.159 2.213 0.644 -1.159 2.213 0.644 0.005 0.004 0.002 0.000
H23 -0.352 1.996 2.198 -0.352 1.996 2.198 0.004 -0.033 -0.003 0.000
H24 -2.111 1.899 2.086 -2.111 1.899 2.086 -0.001 -0.009 -0.006 0.000

Sum of the work: 0.253 eV. Energy above the relaxed shape: 0.273 eV

**C=C[C@H](F)C[C@@H](C=C)c1ccc(N)cc1**

atom x y z x0 y0 z0 Fx Fy Fz work
C1 -2.346 0.807 -2.247 -2.355 0.792 -2.233 -0.789 -1.989 -0.186 0.017
C2 -2.083 -0.509 -2.268 -2.085 -0.512 -2.237 0.640 1.496 0.248 0.001
C3 -0.732 -1.088 -2.139 -0.703 -1.059 -2.119 0.924 1.364 -0.102 0.032
F4 -0.494 -1.905 -3.242 -0.460 -1.881 -3.228 0.046 -0.128 -0.080 -0.001
C5 -0.510 -1.894 -0.901 -0.496 -1.907 -0.879 0.445 -0.507 1.034 0.018
C6 -0.600 -1.104 0.428 -0.634 -1.118 0.428 -2.417 -0.259 -0.287 0.043
C7 -0.463 -2.041 1.604 -0.455 -2.040 1.602 0.885 0.341 -0.545 0.004
C8 -1.397 -2.276 2.512 -1.397 -2.287 2.509 -0.566 0.152 -0.241 0.000
C9 0.349 0.046 0.472 0.331 0.046 0.506 -0.956 -0.081 0.969 0.025
C10 1.699 -0.147 0.368 1.703 -0.121 0.313 1.482 0.940 -0.686 0.034
C11 2.602 0.925 0.438 2.581 0.950 0.403 -1.207 0.634 -0.061 0.022
C12 2.129 2.234 0.672 2.109 2.232 0.694 -1.634 -1.578 0.394 0.022
N13 2.953 3.311 0.720 2.982 3.324 0.725 2.319 1.496 0.655 0.045
C14 0.736 2.398 0.863 0.740 2.408 0.889 0.137 -0.005 0.326 0.004
C15 -0.135 1.310 0.803 -0.129 1.328 0.797 0.762 0.712 -0.432 0.010
H16 -3.348 1.151 -2.341 -3.370 1.157 -2.295 -0.603 0.182 0.009 0.007
H17 -1.612 1.533 -2.141 -1.562 1.524 -2.165 1.396 1.081 0.121 0.029
H18 -2.838 -1.225 -2.331 -2.881 -1.246 -2.304 -1.413 -0.937 -0.230 0.037
H19 -0.004 -0.246 -2.175 0.026 -0.248 -2.159 -0.231 -0.620 -0.054 -0.003
H20 0.501 -2.315 -0.933 0.496 -2.359 -0.942 -0.092 -0.110 -0.249 0.004
H21 -1.206 -2.733 -0.855 -1.222 -2.723 -0.886 -0.043 0.017 -0.090 0.002
H22 -1.668 -0.720 0.508 -1.646 -0.708 0.477 1.194 -0.111 -0.223 0.016
H23 0.525 -2.487 1.670 0.515 -2.521 1.688 -0.080 -0.221 0.239 0.006
H24 -2.380 -1.828 2.454 -2.369 -1.815 2.446 0.004 0.165 -0.143 0.002
H25 -1.267 -2.953 3.321 -1.224 -2.962 3.335 0.327 -0.417 0.485 0.012
H26 2.120 -1.093 0.091 2.103 -1.101 0.085 -0.034 -0.484 0.092 0.002
H27 3.633 0.785 0.215 3.640 0.795 0.243 0.683 -0.213 0.067 0.002
H28 3.937 3.083 0.935 3.933 3.084 0.950 -0.953 0.131 -0.371 -0.001
H29 2.688 4.103 1.314 2.660 4.090 1.291 -0.219 -0.685 -0.494 0.013
H30 0.354 3.388 1.134 0.354 3.395 1.113 0.115 -0.316 -0.210 0.001
H31 -1.191 1.470 0.950 -1.188 1.487 0.955 -0.124 -0.052 0.045 -0.001

Sum of the work: 0.405 eV. Energy above the relaxed shape: 0.406 eV

**CO[C@](O)(CC(=O)O)[C@H]1CO1**

atom x y z x0 y0 z0 Fx Fy Fz work
C1 0.194 2.401 0.093 0.188 2.392 0.069 -1.760 0.160 -2.262 0.032
O2 -0.128 1.185 -0.672 -0.110 1.193 -0.641 0.288 1.029 0.791 0.019
C3 0.040 -0.001 0.073 0.042 0.011 0.110 -0.042 0.942 0.509 0.015
O4 1.327 -0.110 0.581 1.334 -0.143 0.601 -0.233 -0.180 0.364 0.006
C5 -0.337 -1.090 -0.912 -0.340 -1.101 -0.868 -0.573 -1.177 1.808 0.047
C6 0.577 -1.141 -2.048 0.584 -1.108 -2.055 1.567 0.979 -0.600 0.024
O7 1.779 -0.956 -1.985 1.782 -0.968 -1.997 -0.356 -0.417 0.058 0.002
O8 -0.052 -1.309 -3.193 -0.059 -1.322 -3.209 0.779 -0.455 -2.364 0.019
C9 -0.908 -0.011 1.265 -0.918 -0.016 1.281 0.171 -0.461 0.203 0.002
C10 -0.614 -0.745 2.501 -0.616 -0.755 2.505 -1.127 -0.164 -0.021 0.002
O11 -0.516 0.660 2.464 -0.531 0.672 2.462 -0.057 0.441 -0.269 0.003
H12 1.142 2.342 0.525 1.162 2.323 0.550 1.395 -0.312 0.793 0.027
H13 0.211 3.195 -0.691 0.194 3.184 -0.673 -0.129 -0.567 0.745 0.011
H14 -0.579 2.619 0.836 -0.568 2.602 0.824 0.183 -0.120 -0.137 0.003
H15 1.891 -0.354 -0.152 1.896 -0.329 -0.166 0.372 -0.092 -0.503 0.003
H16 -1.367 -0.959 -1.240 -1.366 -0.975 -1.203 0.098 -0.103 0.034 0.002
H17 -0.231 -2.044 -0.339 -0.245 -2.064 -0.366 -0.264 0.472 -0.571 0.005
H18 0.630 -1.327 -3.946 0.615 -1.327 -3.903 -1.251 0.094 1.712 0.046
H19 -1.944 0.120 1.003 -1.954 0.131 0.993 -0.242 0.149 -0.105 0.003
H20 0.300 -1.252 2.605 0.339 -1.255 2.581 1.151 -0.499 -0.041 0.024
H21 -1.429 -1.166 3.091 -1.431 -1.144 3.101 0.028 0.281 -0.146 0.002

Sum of the work: 0.295 eV. Energy above the relaxed shape: 0.298 eV

**COCc1cc(Oc2ccccc2)[nH]n1**

atom x y z x0 y0 z0 Fx Fy Fz work
C1 0.551 -3.866 -0.679 0.551 -3.866 -0.679 -0.494 0.242 -0.193 0.000
O2 -0.558 -3.647 0.167 -0.558 -3.647 0.167 -0.983 0.101 0.787 0.000
C3 -1.743 -3.056 -0.437 -1.643 -3.055 -0.522 7.409 -0.059 -7.020 0.669
C4 -1.349 -1.662 -0.973 -1.349 -1.662 -0.973 -0.893 -0.552 0.925 0.000
C5 -0.943 -0.568 -0.172 -0.943 -0.568 -0.172 0.031 0.074 -0.079 0.000
C6 -0.800 0.456 -1.077 -0.800 0.456 -1.077 0.039 0.001 0.029 0.000
O7 -0.498 1.769 -0.983 -0.498 1.769 -0.983 0.012 0.029 -0.012 0.000
C8 0.220 2.188 0.125 0.220 2.188 0.125 -0.011 0.015 0.021 0.000
C9 -0.174 3.388 0.698 -0.174 3.388 0.698 0.040 -0.024 0.002 0.000
C10 0.549 3.896 1.772 0.549 3.896 1.772 -0.030 -0.010 -0.024 0.000
C11 1.648 3.204 2.268 1.648 3.204 2.268 0.004 -0.014 -0.013 0.000
C12 2.028 2.002 1.679 2.028 2.002 1.679 -0.001 0.009 0.000 0.000
C13 1.321 1.487 0.599 1.321 1.487 0.599 -0.023 0.015 -0.003 0.000
N14 -1.098 -0.030 -2.297 -1.098 -0.030 -2.297 0.104 -0.073 0.056 0.000
N15 -1.442 -1.339 -2.257 -1.442 -1.339 -2.257 -0.159 -0.191 0.068 0.000
H16 1.312 -4.360 -0.082 1.312 -4.360 -0.082 -0.068 0.014 0.041 0.000
H17 0.279 -4.507 -1.523 0.279 -4.507 -1.523 0.003 -0.010 -0.039 0.000
H18 0.949 -2.926 -1.071 0.949 -2.926 -1.071 0.006 -0.005 -0.020 0.000
H19 -1.921 -3.649 -1.398 -1.921 -3.649 -1.398 -0.437 0.540 1.284 0.000
H20 -2.472 -3.060 0.184 -2.472 -3.060 0.184 -4.570 -0.099 4.192 0.000
H21 -0.778 -0.544 0.888 -0.778 -0.544 0.888 -0.014 0.001 0.011 0.000
H22 -1.033 3.906 0.298 -1.033 3.906 0.298 -0.008 0.006 -0.003 0.000
H23 0.245 4.829 2.223 0.245 4.829 2.223 0.003 0.010 0.008 0.000
H24 2.205 3.597 3.106 2.205 3.597 3.106 0.003 0.001 0.005 0.000
H25 2.885 1.462 2.055 2.885 1.462 2.055 0.013 -0.003 0.008 0.000
H26 1.614 0.557 0.135 1.614 0.557 0.135 0.005 -0.004 -0.006 0.000
H27 -1.097 0.473 -3.164 -1.097 0.473 -3.164 0.021 -0.014 -0.026 0.000

Sum of the work: 0.669 eV. Energy above the relaxed shape: 0.610 eV